Reaction enthalpies from bond strengths, computed (gas phase, 298.15 K, bond dissociation enthalpies in kJ/mol, ±2 kJ/mol):

C=CC=CC=NC=O + BrBr → O=CN=CC=CBr + C=CBr: ΔH 16.8 kJ/mol
  broken: C-C in C=CC=CC=NC=O 497.3, Br-Br in BrBr 192.5
  formed: C-Br in O=CN=CC=CBr 339.1, C-Br in C=CBr 333.9

C=CC=CC=NCCO + OO → C=CC=CO + OC=NCCO: ΔH -252.6 kJ/mol
  broken: C-C in C=CC=CC=NCCO 447.6, O-O in OO 209.5
  formed: C-O in C=CC=CO 460.3, C-O in OC=NCCO 449.4

C=CC=CC=NN(C)C + [H][H] → C=NN(C)C + C=CC=C: ΔH 5.1 kJ/mol
  broken: C-C in C=CC=CC=NN(C)C 457.5, H-H in [H][H] 435.4
  formed: C-H in C=NN(C)C 420.2, C-H in C=CC=C 467.6

C=CC=NBr + C → CBr + C=CC=N: ΔH -47.2 kJ/mol
  broken: Br-N in C=CC=NBr 189.5, C-H in C 438.0
  formed: Br-C in CBr 293.5, N-H in C=CC=N 381.2